# Vibrations of C#CC/C=C\O[C@H](C=C)c1ccccc1, C14H14O (computed, isolated molecules, harmonic)

Frequencies (harmonic, cm-1): 6, 15, 31, 55, 77, 112, 143, 169, 206, 255, 266, 321, 336, 374, 408, 427, 517, 542, 564, 595, 624, 641, 648, 660, 710, 718, 755, 771, 857, 860, 927, 930, 936, 948, 951, 985, 989, 1004, 1008, 1018, 1020, 1048, 1057, 1098, 1137, 1161, 1174, 1195, 1228, 1240, 1278, 1289, 1320, 1325, 1341, 1352, 1375, 1435, 1448, 1479, 1488, 1530, 1636, 1652, 1694, 1726, 2176, 2985, 3039, 3097, 3157, 3159, 3166, 3172, 3182, 3190, 3199, 3207, 3209, 3257, 3464
Zero-point energy: 148.3 kcal/mol
Entropy at 298.15 K (vibrations below 60 cm^-1 counted as 60): 511.3 J/(mol K)
Rotational constants (GHz): 0.712, 0.439, 0.326